# Proton affinities of CC(=O)C[SiH2]OCc1cccs1, computed (gas phase, 298.15 K, machine-learned potential, ±2 kJ/mol)

ion formed: atom, proton affinity (kJ/mol)
- CC(=[OH+])C[SiH2]OCc1cccs1: O, 885